Calculated positions (Å), displacements from the relaxed shape (Å), forces (meV/Å, ±9) and work on the way back, half of force times distance (meV), a distorted molecule. Atoms in the order of the SMILES, hydrogens last

**CC#Cc1ncccc1SC**

Positions:
C1 -0.603 -2.508 -2.719
C2 -0.082 -1.629 -1.681
C3 0.346 -0.908 -0.812
C4 0.844 -0.060 0.230
N5 2.154 0.230 0.189
C6 2.656 0.989 1.161
C7 1.899 1.499 2.210
C8 0.491 1.246 2.302
C9 -0.013 0.427 1.236
S10 -1.730 0.019 1.304
C11 -2.336 0.890 -0.158
H12 -1.654 -2.298 -2.910
H13 -0.516 -3.550 -2.414
H14 -0.051 -2.378 -3.648
H15 3.715 1.196 1.096
H16 2.361 2.107 2.974
H17 -0.095 1.598 3.023
H18 -2.159 1.958 -0.066
H19 -1.870 0.499 -1.058
H20 -3.407 0.704 -0.196

Displacements:
C1 0.000 0.000 0.000
C2 0.000 0.000 0.000
C3 0.000 0.000 0.000
C4 0.000 0.000 0.000
N5 0.000 0.000 0.000
C6 0.000 0.000 0.000
C7 0.000 0.000 0.000
C8 -0.051 0.031 0.063
C9 0.000 0.000 0.000
S10 0.000 0.000 0.000
C11 0.000 0.000 0.000
H12 0.000 0.000 0.000
H13 0.000 0.000 0.000
H14 0.000 0.000 0.000
H15 0.000 0.000 0.000
H16 0.000 0.000 0.000
H17 0.000 0.000 0.000
H18 0.000 0.000 0.000
H19 0.000 0.000 0.000
H20 0.000 0.000 0.000

Forces:
C1 33 -17 -21
C2 7 22 24
C3 -51 -1 24
C4 134 177 215
N5 -20 -41 -55
C6 -356 -18 87
C7 -1629 145 768
C8 4307 -2477 -5137
C9 -181 896 1420
S10 -80 -79 -95
C11 -29 -13 -7
H12 -20 4 -2
H13 -2 7 -3
H14 -6 1 16
H15 -1 22 40
H16 153 12 -34
H17 -2262 1354 2768
H18 5 -1 -2
H19 5 1 0
H20 -5 5 -4

Work:
C1 0
C2 0
C3 0
C4 0
N5 0
C6 0
C7 0
C8 310
C9 0
S10 0
C11 0
H12 0
H13 0
H14 0
H15 0
H16 0
H17 0
H18 0
H19 0
H20 0

Sum of the work: 310 meV. Energy above the relaxed shape: 297 meV